Bonds broken and formed (calculated, gas phase, 298.15 K, bond dissociation enthalpies in kJ/mol, ±2 kJ/mol)

CCCSC[N+](=O)[O-] + water (O) -> 1-propanol (CCCO) + O=[N+]([O-])CS: ΔH 53.8 kJ/mol
  broken: C-S in CCCSC[N+](=O)[O-] 319.4, O-H in water (O) 496.4
  formed: C-O in 1-propanol (CCCO) 393.4, S-H in O=[N+]([O-])CS 368.6